Conformers (computed, isolated molecules, atoms numbered as in the SMILES, hydrogens last, ±0.4 kJ/mol):

N#C[C@H]1CCC[C@H](OC(F)(F)F)C1:

conformer	shape	ΔE (kJ/mol)
1	C6-C7-O8-C9 136°; C7-O8-C9-F10 58°; C2 on C3 equatorial; O8 on C7 axial	0.0
2	C6-C7-O8-C9 101°; C7-O8-C9-F10 -58°; C2 on C3 equatorial; O8 on C7 axial	0.1
3	C6-C7-O8-C9 133°; C7-O8-C9-F10 -63°; C2 on C3 axial; O8 on C7 equatorial	0.7
4	C6-C7-O8-C9 169°; C7-O8-C9-F10 -163°; C2 on C3 equatorial; O8 on C7 axial	2.8
5	C6-C7-O8-C9 -42°; C7-O8-C9-F10 -47°; C2 on C3 axial; O8 on C7 equatorial	11.9

N#C[C@H]1CCC[C@H](OCCC(F)F)C1:

conformer	shape	ΔE (kJ/mol)
1	C6-C7-O8-C9 165°; C7-O8-C9-C10 180°; O8-C9-C10-C11 -58°; C9-C10-C11-F12 -58°; C2 on C3 equatorial; O8 on C7 axial	0.0
2	C6-C7-O8-C9 167°; C7-O8-C9-C10 -170°; O8-C9-C10-C11 62°; C9-C10-C11-F12 61°; C2 on C3 equatorial; O8 on C7 axial	0.2
3	C6-C7-O8-C9 157°; C7-O8-C9-C10 180°; O8-C9-C10-C11 61°; C9-C10-C11-F12 64°; C2 on C3 axial; O8 on C7 equatorial	1.9
4	C6-C7-O8-C9 157°; C7-O8-C9-C10 179°; O8-C9-C10-C11 177°; C9-C10-C11-F12 -60°; C2 on C3 equatorial; O8 on C7 axial	6.2
5	C6-C7-O8-C9 76°; C7-O8-C9-C10 178°; O8-C9-C10-C11 180°; C9-C10-C11-F12 59°; C2 on C3 axial; O8 on C7 equatorial	7.1